Conformers of CC(=O)c1c(Br)nc([C@@](O)(Cl)CCO)nc1C#N, computed (isolated molecules, atoms numbered as in the SMILES, hydrogens last, ±0.1 kcal/mol)

conformer,shape,ΔE (kcal/mol)
1,C1-C2-C4-C5 -90°; N7-C8-C9-O10 169°; C8-C9-O10-H22 25°; C8-C9-C12-C13 73°; C9-C12-C13-O14 -60°; hydrogen bond O10-H···N15 2.05 Å,0.00
2,C1-C2-C4-C5 98°; N7-C8-C9-O10 166°; C8-C9-O10-H22 26°; C8-C9-C12-C13 69°; C9-C12-C13-O14 -59°; hydrogen bond O10-H···N15 2.06 Å,0.05
3,C1-C2-C4-C5 93°; N7-C8-C9-O10 161°; C8-C9-O10-H22 32°; C8-C9-C12-C13 68°; C9-C12-C13-O14 77°; hydrogen bond O10-H···N15 2.08 Å; hydrogen bond O14-H···O10 2.09 Å,0.27
4,C1-C2-C4-C5 -96°; N7-C8-C9-O10 159°; C8-C9-O10-H22 33°; C8-C9-C12-C13 67°; C9-C12-C13-O14 76°; hydrogen bond O10-H···N15 2.09 Å; hydrogen bond O14-H···O10 2.08 Å,0.38
5,C1-C2-C4-C5 -94°; N7-C8-C9-O10 159°; C8-C9-O10-H22 33°; C8-C9-C12-C13 177°; C9-C12-C13-O14 -75°; hydrogen bond O10-H···N15 2.09 Å; hydrogen bond O14-H···O10 2.09 Å,0.55